## Molecules heated until they break, 1.5 ps at each temperature, calculated

SMILES                                                                                                    first breaks at (K)  bonds broken                                      pieces
[SiH3]BC12CC(c3cccc(NNPCl)c3)(C1)C2                                                                       4000                 B–C, B–Si, 2 C~C, 4 C–C, 2 C–H and N–N            C3H5B, C5H4, C2H4Si, PH2NCl, CHN and H
O=[N+]([O-])[SiH2][SiH2]NNF                                                                               1800                 F–N, 2 N–Si and Si–Si                             SiH2NO2F, H2N2 and H2Si
PBNS[Si](SNBP)(SNBP)[Si](SNBP)(SNBP)SNBP                                                                  2500                 B–P and N–S                                       B6P5Si2H22N6S6 and H2P
CC(C)(NNC(=O)OC#N)c1cc(C(C)(C)NNC(=O)OC#N)c(C(C)(C)NNC(=O)OC#N)c(C(C)(C)NNC(=O)OC#N)c1C(C)(C)NNC(=O)OC#N  2500                 C–C, 4 C–O, 2 N–H and 2 N–N                       C22H30N8O4, C3H7N, 4 CHNO and 2 CNO
O=[N+]([O-])/N=N/NNC12CC3(NN/N=N/[N+](=O)[O-])CC(NN/N=N/[N+](=O)[O-])(C1)CC(NN/N=N/[N+](=O)[O-])(C2)C3    1000                 2 N–N                                             C10H20N17O6, NO2 and N2 (nitrogen)
OOC1CCC1OO                                                                                                2500                 C–C and 2 O–O                                     C4H6O2 and 2 HO
BC(=O)Pc1cc(C23CC(P)(C2)C3)c(PC(C)(C)BC2CC2)cc1C1CC1                                                      1800                 B–C and C–P                                       C20H31B2P3 and CO
O=C(NC#CC1CCCCC1)N(Cc1ccccc1)[SiH2]C12CC(Br)(C1)C2                                                        4000                 2 C~C, 3 C–C, C–H, C–N, C–Si, C≡C, N–Si and Si–H  C7H11, C8H7NO, C5H6Br, CHN, HSi and H
O=C(C=Cc1cc(C=CC(=O)NC2CC2)c(C=CC(=O)NC2CC2)c(C=CC(=O)NC2CC2)c1C=CC(=O)NC1CC1)NC1CC1                      4000                 C~C, 9 C–C, 5 C–H and 3 C–N                       C25H18N2O4, C3H5N, 2 C2H4, CH3N, CH2N and 5 other small pieces
C=CSC(C)(C)C1CC12CC2C(C)(C)SC=C                                                                           3200                 C–S                                               C13H21S and C2H3S
FC(F)(F)c1ccc(N[SiH2][SiH](SSPN[SiH3])C(F)(F)OP[SiH3])cc1                                                 3200                 C–F, C–O, P–S, P–Si, 2 Si–H and S–Si              C8H10F5NOPSi2, PSiH5N, H2Si and S2
O=C(OS)OC(=O)c1cc(C(=O)OC(=O)OS)cc(C(=O)OC(=O)OS)c1                                                       3200                 2 C–C, 2 C–O and 2 O–S                            C8H4O4S, 4 CO2 and 2 HS

* * *

SMILES,first breaks at (K),bonds broken,pieces
OCc1ccc(SC2CC(O)CC(NNBr)C2)cc1,1800,Br–N and N–H,C13H18N2O2S and HBr
CC(C)(NNSc1cc(C(=O)C23CC(NC#N)(C2)C3)c2ccc3cccc4ccc1c2c43)[N+](=O)[O-],2500,C–N and N–S,"C23H15N2OS, C3H8N2 and NO2"
BBNc1ccc2c(c1)C1(O)c3cc([SiH2]CC(=O)C(=O)O)ccc3C2([SiH3])c2cc(C34CC(Br)(C3)C4)ccc21,2500,2 B–H,C28H27B2BrNO4Si2 and H
O=C(C#C[SiH](C#CC(=O)Nc1ccc(C2CCCCC2)cc1)C#CC(=O)Nc1ccc(C2CCCCC2)cc1)Nc1ccc(C2CCCCC2)cc1,4000,"3 C–C, C–H and C–N","C27H21N2O3Si, C12H16N, C6H11 and H"
[SiH3]NC1CC12CC2N[SiH3],4000,"4 C–C, N–Si and Si–H","C2H7N2Si, C3H4, H2Si and H"
N#CNC(=O)C(=O)OC(=O)[SiH](C(=O)OC(=O)C(=O)NC#N)[Si](C(=O)OC(=O)C(=O)NC#N)(C(=O)OC(=O)C(=O)NC#N)C(=O)OC(=O)C(=O)NC#N,1800,3 C–O and 3 C–Si,C17H6N10O17Si2 and 3 CO
CC(C)(Cl)C#CC1CC(NCC23CC(c4ccccc4)(C2)C3)C1c1ccccc1,4000,"2 C~C, 5 C–C, C–Cl, 2 C–H and C–N","C14H13N, C12H13, CH3 and HCl (hydrogen chloride)"
O=C(c1cc2ccc3ccc(C(=O)C4CCCCC4)c4ccc(c1)c2c34)C1CCCCC1,4000,9 C–C,"C16H8, 2 C4H7, 2 C2H4 (ethylene) and 2 CO"
O=C(c1ccc(C2CC2)cc1)c1ccc2c(c1)C1(C(=O)c3ccc(C4CC4)cc3)c3ccccc3C2c2ccccc21,none up to 4000,none,C40H30O2
CC(C)(C#N)C12CC3CC(NP)(CC(OC#N)(C3)C1)C2,3200,"C–C, C–H and N–P","C15H19N3O, H2P and H"
O=CC=Cc1scc(SC=O)c1SC(F)(F)F,4000,"C~S, C–F, C–H and 3 C–S","C7H5OS2, CF2 (difluorocarbene), SF and CO (carbon monoxide)"
CC(C)(C#CC(=O)O)PC12C3C4C1(PC(C)(C)C#CC(=O)O)C1(PC(C)(C)C#CC(=O)O)C2C3(PC(C)(C)C#CC(=O)O)C41PC(C)(C)C#CC(=O)O,2500,3 C–C and 2 C–P,C26H29O6P5 and 2 C6H7O2

* * *

| SMILES | first breaks at (K) | bonds broken | pieces |
| --- | --- | --- | --- |
| C=CNNc1sc(C(=O)ONO)c(NNN=[N+]=[N-])c1[N+](=O)[O-] | 2500 | N=N, 2 N–H and N–N | C7H8N5O5S, 2 N2 and H |
| ClC12CC(NNc3ccc(NNC45CC(Cl)(C4)C5)c(NNC45CC(Cl)(C4)C5)c3)(C1)C2 | 2500 | 4 C–C, 2 C–Cl and 2 C–H | C21H25ClN6 and 2 HCl (hydrogen chloride) |
| [N-]=[N+]=NN=NC1CC12CC2Nc1ccccc1 | 2500 | 3 C–C, C–N, N–H and N–N | C11H11N, HN3 and N2 |
| O=COOc1ccc2c(c1)C1c3ccccc3C2(SSc2ccc(C(F)(F)P)cc2)c2ccc([SiH3])cc21 | 1800 | C–H and O–O | C27H20F2OPS2Si, CO2 (carbon dioxide) and H |
| B/C=C/NC(=O)C(N=NC12CC(S)(C1)C2)(POOc1ccccc1)PC(C)(C)C | 1000 | 2 C–N and O–O | C8H16BNO2P2, C5H7S, C6H5O and N2 (nitrogen) |
| CC(C)(C#CNC=O)CC(C)(C)C#CNC=O | 4000 | 3 C–C, 2 C–H, 2 C–N, C≡C and N–H | C5H8, C4H3N, CH3, CHN, 2 CO (carbon monoxide) and 3 H |
| B[SiH2]C#Cc1cc2ccc3ccc(OOC(=O)O)c4ccc(c1C#N)c2c34 | 1000 | O–O | C19H11BNOSi and CHO3 |
| c1ccc(CC23CC(Cc4ccccc4)(C2)C3)cc1 | 3200 | 3 C–C | C10H11 and C9H9 |
| COC(F)(F)B1N(C)BN(NC(=O)[SiH3])B(C[SiH2]C(F)(F)F)N1PC=O | 4000 | B–C, 2 B–N, C–H, C–N, C–O, C–Si, N–H and P–H | C4H9B3F3N2OPSi, CH4O, H4Si, CF2 (difluorocarbene), N2 (nitrogen) and CO |
| O=C(NC12CC3CC(CC(C3)C1)C2)C1CC12CC2C(=O)NC12CC3CC(CC(C3)C1)C2 | 4000 | 11 C–C, 3 C–H and 2 C–N | C10H14, C7H9, C3H5, C3H4, 2 CHNO and 3 other small pieces |
| CO[SiH2]Cc1ccc(Cc2ccc(C[SiH2]OC)cc2)cc1 | 3200 | C–H and Si–H | C17H22O2Si2 and H2 |
| N[SiH2]C12CC(ONSC3CC3)(C1)C2 | 3200 | 6 C–C, C–H, N–O and N–S | C2H6NSi, C2H4, CH3N, C2HO, CHS and H |
| O=C(NSSC12CC([N+](=O)[O-])(C1)C2)C1COCCOC(C(=O)NSSC23CC([N+](=O)[O-])(C2)C3)CO1 | 2500 | C–C and C–N | C12H17N2O6S2, C5H7N2O2S2 and CO (carbon monoxide) |
| O=C([N+](=O)[O-])C(F)(F)C1CC12CC2C#CNNC#CC1CC1 | 2500 | C–C and N–N | C9H7F2N2O3 and C5H6N |
| ONc1cc2c(NO)c(NO)c(NO)c(NO)c2c(NO)c1NO | 2500 | 2 N–H and 3 N–O | C10H10N7O4, 3 HO and 2 H |
| COOOOC(=O)C(C)(C)c1cc2ccc3c(OCl)cc([SiH2]C(F)(F)F)c4ccc(c1-c1ccccc1)c2c34 | 1000 | C–C and 2 O–O | C26H19ClF3OSi, CH3O, CO2 and O2 (oxygen) |
| BrN=N[SiH]1O[SiH2]O[SiH](N=NBr)O1 | 1000 | 2 Br–N, 2 N–Si and Si–H | Si3H3BrO3, 2 N2 (nitrogen) and HBr |
| O=C(Cl)C(=O)[PH]1=NP(C(=O)C(=O)Cl)(C(=O)C(=O)Cl)=NP(C(=O)C(=O)Cl)(C(=O)C(=O)Cl)=N1 | 3200 | 4 C–C, 4 C–Cl and 5 C–P | P3HN3Cl2, C2Cl2O2, 8 CO and Cl |
| O=C(OC(F)(F)/C=C/C12CC3CC(CC(C3)C1)C2)C12CC(C(=O)OC(F)(F)/C=C/C34CC5CC(CC(C5)C3)C4)(C1)C2 | 4000 | 7 C–C and 2 C–H | C26H29F4O4, C5H8, C2H2 and H |
| [N-]=[N+]=NOC(=O)c1cc2ccc3c(P)cc(C(=O)C(=O)NC4CCCCC4)c4ccc(c1C(F)(F)S)c2c34 | 2500 | C–C, C–O and N=N | C25H21F2NO2PS, N2 (nitrogen), NO and CO |

* * *

SMILES	first breaks at (K)	bonds broken	pieces
PC1COC(C2CCCCC2)COC(C2CC2)CO1	3200	4 C–C, 3 C–H and 2 C–O	C5H9, C3H7O2P, 2 C3H5, CO (carbon monoxide) and H
O=C(C#CC12CC3CC(C1)CC(OOc1ccc(O)cc1)(C3)C2)NC12CC3CC(CC(C3)C1)C2	2500	C–C and O–O	C23H30NO2 and C6H5O2
BSC12CC3(OBr)CC(PS)(C1)CC(C(=O)O)(C3)C2	4000	Br–O, B–H, 3 C–C, C–H, C–O, C–S and S–H	C10H12OPS, BHS, CO, HO, Br and 3 H
BrNNC#CC1COCCOC(C#CNNBr)CO1	2500	Br–N and N–H	C10H13BrN4O3 and HBr
C=C/C=C/CN=Nc1c(N=NNO)c([SiH3])c(OC2CC2)c(Cc2ccc(NC(=O)O)cc2)c1NNC12CC(C(=O)NF)(C1)C2	1800	C–N and N–N	C28H32FN6O4Si, H2NO and N2
Oc1ccc(O)c(-c2ccccc2)c1	none up to 4000	none	C12H10O2
CC(C)(N)C1CC(C(C)(C)N)CC(C(C)(C)N)C1	3200	2 C–C and C–H	C9H18N, C3H8N and C3H7N
CC(C)(C)Sc1ccc2c(SC(C)(C)C)c(SC(C)(C)C)c(SC(C)(C)C)c(SC(C)(C)C)c2c1SC(C)(C)C	2500	C–S	C30H47S6 and C4H9
COBB1N(BOC)B(BOC)N(BOC)B(BOC)N1BOC	4000	B–B, B–H, 3 B–N and 2 C–O	2 C2H8B3NO2, B2HNO, 2 CH3 and BHO
O=C(OC1CC1)[SiH2]C(OOPC1CC1)C(=O)O	1000	C–Si and O–O	C6H9O5Si and C3H6OP
C=CNC(=O)SSC(F)(F)c1c(C#CCl)c(BO/N=N/[SiH3])c2ccc(OC)c(BOOC3CCCCC3)c2c1OOP	1000	C–S, N–O, N–Si and O–O	C20H18B2ClF2O5, C3H7NOS2Si, PH2O and N2
FC(F)(Br)OCC1CC(N=N[SiH2]SSC(F)(F)F)CC(SSc2ccccc2)C1	2500	C–N, N–Si and S–S	C14H16BrF2OS2, CF3S, SiH2S and N2

* * *

| SMILES | first breaks at (K) | bonds broken | pieces |
| --- | --- | --- | --- |
| O=C(OSOOC1CCCCC1)C1CC12CC2C(=O)OSOOC1CCCCC1 | 1000 | 2 O–O | C13H17O7S2 and C6H11O |
| O=CB1N(C=O)B(C=O)N(C=O)B(C=O)N1C=O | 4000 | 3 B–C, 2 B–N, C=O, 5 C–H and 2 C–N | B3H3N2O, CHN, 5 CO and 2 H |
| FC(F)C1COCCOC(C(F)F)CO1 | 3200 | C–C | C7H11F2O3 and CHF2 |
| C=CN/C=C/C(=O)c1ccc2c(c1)C1(C(=O)/C=C/NC=C)c3ccc(C(=O)/C=C/NC=C)cc3C2(C(=O)/C=C/NC=C)c2cc(C(=O)/C=C/NC=C)ccc21 | 4000 | C~C, 7 C–C, C–H, C–N and N–H | C28H17NO2, C5H6NO, C4H6N, C4H5N, C2H4N and 3 other small pieces |
| FC(F)(F)PC12C3C4(PC(F)(F)F)C1(PC(F)(F)F)C1(PC(F)(F)F)C2(PC(F)(F)F)C3(PC(F)(F)F)C41PC(F)(F)F | 4000 | 6 C–C, 5 C–P and 2 P–H | C10H5F6P4, 3 CHF3P and 2 CF3 |
| O/C=C/Nc1ccc(N/C=C/O)c(N/C=C/O)c1 | 4000 | C–N | C10H12N3O2 and C2H3O |
| CC(C)(Br)C#CSSS(=O)(=O)SSC#CC(C)(C)Br | 1800 | 2 S–S | 2 C5H6BrS2 and SO2 (sulfur dioxide) |
| Clc1cc(Cl)c2c(Cl)c(Cl)c(Cl)c(Cl)c2c1Cl | none up to 4000 | none | C10HCl7 |

* * *

SMILES	first breaks at (K)	bonds broken	pieces
ON[SiH2]S[SiH](S[SiH2]NO)S[SiH2]NO	3200	Si–H and S–Si	Si3H10N2S2O2 and SiH3NSO
FC(F)(S[Si](SC(F)(F)C12CC(S)(C1)C2)(SC(F)(F)C12CC(S)(C1)C2)SC(F)(F)C12CC(S)(C1)C2)C12CC(S)(C1)C2	3200	5 C–C and C–S	C21H26F6S8Si and C3H2F2
COC(F)(F)c1ccc(SN([SiH2]/C=C/C#CC=O)C23CC(CCC45CC6CC(CC(C6)C4)C5)(C2)C3)cc1	4000	7 C–C, C–F, C–H, C–O, C–Si, N–S and N–Si	C10H15, C7H4F2OS, C4H6, C5H3O, C3H4N and 2 other small pieces
COc1ccc2c(c1)C1(OC)c3ccc(OC)cc3C2(OC)c2cc(OC)ccc21	3200	C–O	C24H21O5 and CH3
O=[N+]([O-])OC[SiH2]CO[N+](=O)[O-]	1800	N–O	C2H6NO4Si and NO2
C=CP[SiH]([SiH3])OON	1000	O–O	C2H8OPSi2 and H2NO
Bc1ccc(C2CC23CC3CC23CC(N)(C2)C3)cc1	4000	7 C–C	C11H12B, C3H6N and C3H4
COON=Nc1c(OC)c(-c2ccc(C34CC5CC(CC(C5)C3)C4)cc2)c(N)c(C2CC2)c1OC(C)(C)C	2500	C–N and N–O	C30H38NO2, CH3O2 and N2 (nitrogen)
N#COC1CC(Nc2ccccc2)C1CC=O	3200	C–N and C–O	C6H8O, C6H6N and CNO
C=CC(N=Nc1ccc(C(C)(C)C)cc1)C(C)(C)C12CC(N)(C1)C2	3200	2 C–N	C11H18N, C10H13 and N2 (nitrogen)
FCN=Nc1cc(N=NCF)c(N=NCF)c(N=NCF)c1N=NCF	2500	6 C–N	C8H5F2N4, 3 CH2F and 3 N2
CC(C)(C)c1cc(SNO)c(C#CO)c2c(C(F)(F)OOc3ccc([N+](=O)[O-])cc3)c(-c3ccccc3)c(-c3ccccc3)c(C(=O)NN)c12	1800	N–S and O–O	C30H24F2N2O3S, C6H4NO3 and H2NO
CC(C)(Br)c1cc2ccc3c(C(C)(C)Br)cc(C(C)(C)Br)c4ccc(c1C(C)(C)Br)c2c34	2500	Br–C and C–H	C28H29Br3 and HBr
Pc1cc(P)c2c(P)cc(P)c(P)c2c1P	3200	C–P	C10H12P5 and H2P
C=Cc1c(Oc2ccccc2)c(OBr)c(C(=O)OC23CC(C45CC(OC)(C4)C5)(C2)C3)c(P)c1C(=O)NN	1800	Br–O	C27H28N2O6P and Br
COC(=O)NC(=O)[SiH](C(=O)NC(=O)OC)C(=O)NC(=O)OC	4000	2 C–H, 3 C–N, 3 C–O and 3 C–Si	CH4OSi, 3 CHNO, 2 CH2O, 3 CO and 2 H
O=C(NONO)C1CCCC(C(=O)NONO)C1	1800	N–O	C8H14N3O5 and H2NO
BrCc1cc(CBr)c(CBr)c(CBr)c1CBr	3200	Br–C and C–H	C11H10Br4 and HBr
C=Cc1cccc2c(C)cc(C#C[SiH3])cc12	none up to 4000	none	C15H14Si
SOC[Si](COS)(COS)COS	3200	C–O, 3 C–Si and 3 O–S	3 CH2O, CH2Si, HSO and 3 HS